**Conformers (calculated, gas phase, atoms numbered as in the SMILES, hydrogens last, from a machine-learned potential, ±0.1 kcal/mol)**

**CC(C)(C)[C@@H]1C(=O)OC[C@H]1c1ccc(C#N)cc1**

| conformer | shape | ΔE (kcal/mol) |
| --- | --- | --- |
| 1 | C1-C2-C5-C6 171°; C9-C10-C11-C12 68° | 0.00 |
| 2 | C1-C2-C5-C6 -178°; C9-C10-C11-C12 -140° | 0.49 |

**NC(=O)CSSCC(=O)O**

| conformer | shape | ΔE (kcal/mol) |
| --- | --- | --- |
| 1 | H11-N1-C2-O3 -168°; N1-C2-C4-S5 -99°; C2-C4-S5-S6 61°; C4-S5-S6-C7 88°; S5-S6-C7-C8 -83°; hydrogen bond N1-H···O9 2.09 Å | 0.00 |
| 2 | H11-N1-C2-O3 163°; N1-C2-C4-S5 58°; C2-C4-S5-S6 39°; C4-S5-S6-C7 80°; S5-S6-C7-C8 -71° | 0.56 |
| 3 | H11-N1-C2-O3 172°; N1-C2-C4-S5 88°; C2-C4-S5-S6 -143°; C4-S5-S6-C7 90°; S5-S6-C7-C8 -85°; hydrogen bond N1-H···O9 2.02 Å | 0.70 |
| 4 | H11-N1-C2-O3 -180°; N1-C2-C4-S5 179°; C2-C4-S5-S6 -80°; C4-S5-S6-C7 86°; S5-S6-C7-C8 56°; hydrogen bond O10-H···O3 1.81 Å | 1.14 |

**CC(=O)OCCc1cccc(F)c1**

| conformer | shape | ΔE (kcal/mol) |
| --- | --- | --- |
| 1 | C1-C2-O4-C5 -179°; C2-O4-C5-C6 82°; O4-C5-C6-C7 179°; C5-C6-C7-C8 84° | 0.00 |
| 2 | C1-C2-O4-C5 -177°; C2-O4-C5-C6 76°; O4-C5-C6-C7 55°; C5-C6-C7-C8 83° | 0.26 |
| 3 | C1-C2-O4-C5 177°; C2-O4-C5-C6 -75°; O4-C5-C6-C7 -53°; C5-C6-C7-C8 -78° | 0.26 |
| 4 | C1-C2-O4-C5 174°; C2-O4-C5-C6 -103°; O4-C5-C6-C7 60°; C5-C6-C7-C8 82° | 0.43 |
| 5 | C1-C2-O4-C5 -179°; C2-O4-C5-C6 -180°; O4-C5-C6-C7 -179°; C5-C6-C7-C8 91° | 0.62 |

**C[C@@H](CSc1cnn[nH]1)c1c[nH]c2c1CCCCCC2**

| conformer | shape | ΔE (kcal/mol) |
| --- | --- | --- |
| 1 | C1-C2-C3-S4 -174°; C2-C3-S4-C5 -78°; C3-S4-C5-C6 122°; C1-C2-C10-C11 124° | 0.00 |
| 2 | C1-C2-C3-S4 173°; C2-C3-S4-C5 54°; C3-S4-C5-C6 102°; C1-C2-C10-C11 93° | 0.91 |
| 3 | C1-C2-C3-S4 -76°; C2-C3-S4-C5 -73°; C3-S4-C5-C6 95°; C1-C2-C10-C11 -26° | 1.74 |
| 4 | C1-C2-C3-S4 -61°; C2-C3-S4-C5 -64°; C3-S4-C5-C6 96°; C1-C2-C10-C11 128° | 2.42 |

**COC(=O)[C@@H]1C[C@@H](N)S[C@H]1C**

| conformer | shape | ΔE (kcal/mol) |
| --- | --- | --- |
| 1 | C1-O2-C3-O4 -1°; O2-C3-C5-C6 -93°; C6-C7-N8-H19 67° | 0.00 |
| 2 | C1-O2-C3-O4 0°; O2-C3-C5-C6 -132°; C6-C7-N8-H19 -177° | 0.05 |
| 3 | C1-O2-C3-O4 0°; O2-C3-C5-C6 -138°; C6-C7-N8-H19 -82° | 1.09 |
| 4 | C1-O2-C3-O4 0°; O2-C3-C5-C6 -22°; C6-C7-N8-H19 -174° | 1.11 |
| 5 | C1-O2-C3-O4 -1°; O2-C3-C5-C6 42°; C6-C7-N8-H19 161° | 1.73 |

**COC(=O)[C@@H]1C[C@H](N)S[C@@H]1C**

| conformer | shape | ΔE (kcal/mol) |
| --- | --- | --- |
| 1 | C1-O2-C3-O4 1°; O2-C3-C5-C6 -170°; C6-C7-N8-H19 -66° | 0.00 |
| 2 | C1-O2-C3-O4 2°; O2-C3-C5-C6 -151°; C6-C7-N8-H19 -62°; hydrogen bond N8-H···O4 2.10 Å | 0.22 |
| 3 | C1-O2-C3-O4 -1°; O2-C3-C5-C6 16°; C6-C7-N8-H19 -67° | 0.86 |